**Conformers, calculated (gas phase, atoms numbered as in the SMILES, hydrogens last, ±0.4 kJ/mol)**

O=[N+]([O-])c1cccnc1O:

{"conformer": "1", "shape": "O1-N2-C4-C5 0°; N8-C9-O10-H14 -180°; hydrogen bond O10-H···O3 1.74 Å", "relative_energy_kj_per_mol": 0.0}
{"conformer": "2", "shape": "O1-N2-C4-C5 26°; N8-C9-O10-H14 -1°", "relative_energy_kj_per_mol": 16.8}

O=[N+]([O-])c1ncccc1CO:

{"conformer": "1", "shape": "O1-N2-C4-N5 44°; C8-C9-C10-O11 93°; C9-C10-O11-H17 69°; hydrogen bond O11-H···O3 2.11 Å", "relative_energy_kj_per_mol": 0.0}
{"conformer": "2", "shape": "O1-N2-C4-N5 145°; C8-C9-C10-O11 14°; C9-C10-O11-H17 -176°", "relative_energy_kj_per_mol": 5.1}
{"conformer": "3", "shape": "O1-N2-C4-N5 144°; C8-C9-C10-O11 127°; C9-C10-O11-H17 88°; hydrogen bond O11-H···O1 2.13 Å", "relative_energy_kj_per_mol": 6.0}
{"conformer": "4", "shape": "O1-N2-C4-N5 55°; C8-C9-C10-O11 -124°; C9-C10-O11-H17 63°", "relative_energy_kj_per_mol": 13.0}

OB(O)c1cccnc1CCl:

{"conformer": "1", "shape": "H12-O1-B2-O3 -2°; O1-B2-O3-H13 172°; O1-B2-C4-C5 -28°; N8-C9-C10-Cl11 -99°", "relative_energy_kj_per_mol": 0.0}
{"conformer": "2", "shape": "H12-O1-B2-O3 -175°; O1-B2-O3-H13 4°; O1-B2-C4-C5 40°; N8-C9-C10-Cl11 -113°", "relative_energy_kj_per_mol": 9.9}
{"conformer": "3", "shape": "H12-O1-B2-O3 175°; O1-B2-O3-H13 176°; O1-B2-C4-C5 -39°; N8-C9-C10-Cl11 -97°", "relative_energy_kj_per_mol": 12.7}

OB(O)c1cccnc1F:

{"conformer": "1", "shape": "H11-O1-B2-O3 -180°; O1-B2-O3-H12 0°; O1-B2-C4-C5 179°", "relative_energy_kj_per_mol": 0.0}
{"conformer": "2", "shape": "H11-O1-B2-O3 180°; O1-B2-O3-H12 -179°; O1-B2-C4-C5 -180°", "relative_energy_kj_per_mol": 18.3}
{"conformer": "3", "shape": "H11-O1-B2-O3 0°; O1-B2-O3-H12 179°; O1-B2-C4-C5 178°", "relative_energy_kj_per_mol": 24.4}